# Computed electron affinities of radicals (gas phase, 298.15 K, ±0.02 eV)

radical,anion,electron affinity (eV)
[O]B(O)n1cnnn1,[O-]B(O)n1cnnn1,4.440